## Calculated heats of reaction (isolated molecules, 298.15 K, ±0.6 kcal/mol)

| reaction | reaction enthalpy (kcal/mol) |
| --- | --- |
| Clc1ccoc1 + O[N+](=O)[O-] = O=[N+]([O-])c1cc(Cl)co1 + O | -23.9 |
| Clc1ccoc1 + ClCl = Clc1ccoc1Cl + Cl | -25.8 |
| Clc1ccoc1 + O[N+](=O)[O-] = O=[N+]([O-])c1cocc1Cl + O | -22.9 |
| Clc1ccoc1 + ClCl = Clc1cocc1Cl + Cl | -25.0 |
| Clc1cocc1Cl + ClCl = Clc1coc(Cl)c1Cl + Cl | -25.7 |
| Clc1cocc1Cl + O[N+](=O)[O-] = O=[N+]([O-])c1occ(Cl)c1Cl + O | -21.4 |
| FC(F)(F)c1ccoc1 + O[N+](=O)[O-] = O=[N+]([O-])c1cc(C(F)(F)F)co1 + O | -23.8 |
| FC(F)(F)c1ccoc1 + O[N+](=O)[O-] = O=[N+]([O-])c1cocc1C(F)(F)F + O | -23.3 |
| FC(F)(F)c1ccoc1 + ClCl = FC(F)(F)c1ccoc1Cl + Cl | -25.4 |
| FC(F)(F)c1ccoc1 + C = Cc1ccoc1 + FC(F)F | 3.8 |
| FC(F)(F)c1ccoc1 + ClCl = FC(F)(F)c1cocc1Cl + Cl | -25.1 |